## Reaction enthalpies from bond strengths (computed, gas phase, 298.15 K, bond dissociation enthalpies in kcal/mol, machine-learned potential, ±0.5 kcal/mol)

N#CCC(=O)C(O)C1CO1 + hydrogen chloride, Cl → N#CCC(=O)Cl + hydroxymethyloxirane, OCC1CO1; broken C-C in N#CCC(=O)C(O)C1CO1 79.3, Cl-H in hydrogen chloride, Cl 103.0; formed C-Cl in N#CCC(=O)Cl 83.1, C-H in hydroxymethyloxirane, OCC1CO1 92.6; ΔH 182.3 - 175.7 = 6.6 kcal/mol

CC(=O)C=CCl + hydrogen sulfide, S → methanethiol, CS + O=CC=CCl; broken C-C in CC(=O)C=CCl 84.5, S-H in hydrogen sulfide, S 90.9; formed C-S in methanethiol, CS 74.4, C-H in O=CC=CCl 90.3; ΔH 175.4 - 164.7 = 10.7 kcal/mol